Enthalpies of isomers (computed, isolated molecules, 298.15 K)

C3H4N4O3S (±0.5 kcal/mol):

| isomer | enthalpy above the lowest of these (kcal/mol) |
| --- | --- |
| C=CNS(=O)(=O)c1nnon1 | 67.1 |
| NS(=O)(=O)/C=C/c1nnon1 | 49.0 |
| NS(=O)(=O)c1nncn1C=O | 0.0 |
| NS(=O)(=O)c1nncnc1O | 2.1 |
| NS(=O)(=O)c1cnnc(O)n1 | 4.2 |

C17H24S (±0.3 kcal/mol):

| isomer | enthalpy above the lowest of these (kcal/mol) |
| --- | --- |
| c1ccc(CC[C@@H]2CS[C@H]3CCCC[C@H]3C2)cc1 | 1.7 |
| c1ccc(CC[C@@H]2CS[C@@H]3CCCC[C@H]3C2)cc1 | 1.0 |
| c1ccc(CC[C@@H]2CS[C@@H]3CCCC[C@@H]3C2)cc1 | 2.3 |
| c1ccc(CC[C@@H]2CS[C@H]3CCCC[C@@H]3C2)cc1 | 0.0 |

C11H14N2O5 (±0.3 kcal/mol):

| isomer | enthalpy above the lowest of these (kcal/mol) |
| --- | --- |
| COC(=O)N1C[C@@H](C(C)=O)[C@@](C#N)(C(=O)OC)C1 | 0.0 |
| COC(=O)N1C[C@@H](C(C)=O)[C@](C#N)(C(=O)OC)C1 | 0.4 |

C11H12O2 (±0.6 kcal/mol):

| isomer | enthalpy above the lowest of these (kcal/mol) |
| --- | --- |
| CC(=O)[C@@H]1O[C@H]1c1ccc(C)cc1 | 45.9 |
| Cc1ccc([C@@H]2CCOC2=O)cc1 | 14.1 |
| O=C(O)[C@@H]1CCc2ccccc2C1 | 0.0 |
| C=CO[C@@H](/C=C\O)c1ccccc1 | 58.3 |
| C#CC/C=C/C=C/C=C/CC(=O)O | 81.8 |
| CC(=O)[C@@H]1C[C@H]1Oc1ccccc1 | 48.7 |
| C#CCC(O)(O)c1ccc(C)cc1 | 54.4 |
| CC#C[C@H]1C=C[C@H](C(=O)OC)C=C1 | 78.2 |
| C=Cc1cccc(OCC(C)=O)c1 | 44.3 |
| OCC1=C[C@@H](Oc2ccccc2)C1 | 69.6 |
| COCC(=O)/C=C/c1ccccc1 | 48.9 |
| CC(=O)[C@@H]1CCC=C1c1ccco1 | 43.3 |

C9H12O2S (±0.2 kcal/mol):

| isomer | enthalpy above the lowest of these (kcal/mol) |
| --- | --- |
| C#CC[C@@H](/C=C/[S@@](C)=O)OC=C | 0.0 |
| C#CC[C@@H](/C=C\[S@](C)=O)OC=C | 2.7 |
| C#CC[C@@H](/C=C\[S@@](C)=O)OC=C | 2.7 |
| C#CC[C@@H](/C=C/[S@](C)=O)OC=C | 0.2 |

C7H7F3O4 (±0.2 kcal/mol):

| isomer | enthalpy above the lowest of these (kcal/mol) |
| --- | --- |
| O=C(O)C/C(O)=C\C(=O)CC(F)(F)F | 5.4 |
| O=C(O)C/C(O)=C/C(=O)CC(F)(F)F | 0.0 |